# Enthalpies of homolysis, computed (isolated molecules, 298.15 K, from a machine-learned potential, ±0.5 kcal/mol)

## Nc1coc(Cl)n1

bond	radicals formed	enthalpy of homolysis (kcal/mol)
N-H	[NH]c1coc(Cl)n1 + [H]	87.7
C-Cl	Nc1co[c]n1 + [Cl]	99.7
C-N	[NH2] + Clc1n[c]co1	110.8
C-H	Nc1[c]oc(Cl)n1 + [H]	116.0

## CN(C=CF)CCCl

bond	radicals formed	enthalpy of homolysis (kcal/mol)
C-N	[CH3] + FC=C[N]CCCl	65.0
C-N	C[N]C=CF + [CH2]CCl	65.1
C-C	[CH2]N(C)C=CF + [CH2]Cl	79.1
C-Cl	[CH2]CN(C)C=CF + [Cl]	84.3
C-H	CN([CH]CCl)C=CF + [H]	86.7
C-H	[CH2]N(C=CF)CCCl + [H]	91.8
C-N	C[N]CCCl + [CH]=CF	94.1
C-H	CN(C=CF)C[CH]Cl + [H]	97.4
C-H	CN([C]=CF)CCCl + [H]	104.7
C-H	CN(C=[C]F)CCCl + [H]	114.0
C-F	[CH]=CN(C)CCCl + [F]	120.6

## C=C(C)COC(C)=S

bond	radicals formed	enthalpy of homolysis (kcal/mol)
C-O	[CH2]C(=C)C + CC([O])=S	51.0
C-H	C=C(C)[CH]OC(C)=S + [H]	85.8
C-H	[CH2]C(=C)COC(C)=S + [H]	89.5
C-C	C=C(C)CO[C]=S + [CH3]	89.9
C-H	[CH2]C(=S)OCC(=C)C + [H]	91.7
C-O	C=C(C)C[O] + C[C]=S	95.4
C-C	C=[C]C + [CH2]OC(C)=S	97.9
C-C	C=[C]COC(C)=S + [CH3]	101.6
C-H	[CH]=C(C)COC(C)=S + [H]	112.5

## CS(=O)(=O)C1CC(S)CO1

bond	radicals formed	enthalpy of homolysis (kcal/mol)
C-S	C[S](=O)=O + SC1C[CH]OC1	68.0
C-S	[CH3] + O=[S](=O)C1CC(S)CO1	71.3
C-S	CS(=O)(=O)C1C[CH]CO1 + [SH]	73.0
S-H	CS(=O)(=O)C1CC([S])CO1 + [H]	88.1
C-H	CS(=O)(=O)C1C[C](S)CO1 + [H]	93.8
C-H	CS(=O)(=O)[C]1CC(S)CO1 + [H]	94.3
C-H	CS(=O)(=O)C1CC(S)[CH]O1 + [H]	95.6
C-H	CS(=O)(=O)C1[CH]C(S)CO1 + [H]	97.4
C-H	[CH2]S(=O)(=O)C1CC(S)CO1 + [H]	104.9

## CON1CCC(CN)C1

bond	radicals formed	enthalpy of homolysis (kcal/mol)
C-O	[CH3] + NCC1CCN([O])C1	51.6
N-O	C[O] + NCC1CC[N]C1	51.7
C-C	CON1C[CH]CC1 + [CH2]N	79.9
C-N	[CH2]C1CCN(OC)C1 + [NH2]	86.0
C-H	CON1CCC([CH]N)C1 + [H]	90.8
C-H	CON1[CH]C(CN)CC1 + [H]	92.8
C-H	CON1[CH]CC(CN)C1 + [H]	93.1
C-H	[CH2]ON1CCC(CN)C1 + [H]	96.2
C-H	CON1CC[C](CN)C1 + [H]	96.6
C-H	CON1C[CH]C(CN)C1 + [H]	98.0
N-H	CON1CCC(C[NH])C1 + [H]	98.8

## COC(=O)C1CC(=O)N(S)C1

bond	radicals formed	enthalpy of homolysis (kcal/mol)
N-S	COC(=O)C1C[N]C(=O)C1 + [SH]	70.7
S-H	COC(=O)C1CC(=O)N([S])C1 + [H]	75.1
C-O	[CH3] + [O]C(=O)C1CC(=O)N(S)C1	88.8
C-C	CO[C]=O + O=C1C[CH]CN1S	90.9
C-H	COC(=O)[C]1CC(=O)N(S)C1 + [H]	92.1
C-H	COC(=O)C1[CH]N(S)C(=O)C1 + [H]	93.9
C-H	COC(=O)C1[CH]C(=O)N(S)C1 + [H]	96.3
C-H	[CH2]OC(=O)C1CC(=O)N(S)C1 + [H]	99.9
C-O	C[O] + O=[C]C1CC(=O)N(S)C1	101.6

## O=S(=O)(O)Oc1cccc(CC2CC2)c1

bond	radicals formed	enthalpy of homolysis (kcal/mol)
O-S	O=[S](=O)O + [O]c1cccc(CC2CC2)c1	61.5
C-H	O=S(=O)(O)Oc1cccc([CH]C2CC2)c1 + [H]	86.1
C-C	[CH2]c1cccc(OS(=O)(=O)O)c1 + [CH]1CC1	87.0
O-S	O=[S](=O)Oc1cccc(CC2CC2)c1 + [OH]	92.3
C-C	O=S(=O)(O)Oc1c[c]ccc1 + [CH2]C1CC1	101.1
C-O	[O]S(=O)(=O)O + [c]1cccc(CC2CC2)c1	102.3
C-H	O=S(=O)(O)Oc1cccc(C[C]2CC2)c1 + [H]	106.6
C-H	O=S(=O)(O)Oc1cccc(CC2[CH]C2)c1 + [H]	108.9
O-H	[O]S(=O)(=O)Oc1cccc(CC2CC2)c1 + [H]	109.1
C-H	O=S(=O)(O)Oc1c[c]cc(CC2CC2)c1 + [H]	113.1
C-H	O=S(=O)(O)Oc1[c]c(CC2CC2)ccc1 + [H]	113.3
C-H	O=S(=O)(O)Oc1cc[c]c(CC2CC2)c1 + [H]	113.4
C-H	O=S(=O)(O)Oc1[c]ccc(CC2CC2)c1 + [H]	115.6

## O=C(NCCl)OCc1ccccc1

bond	radicals formed	enthalpy of homolysis (kcal/mol)
C-O	[O]C(=O)NCCl + [CH2]c1ccccc1	78.3
C-Cl	[CH2]NC(=O)OCc1ccccc1 + [Cl]	79.1
C-H	O=C(NCCl)O[CH]c1ccccc1 + [H]	86.8
C-N	[NH]C(=O)OCc1ccccc1 + [CH2]Cl	95.7
C-H	O=C(N[CH]Cl)OCc1ccccc1 + [H]	95.7
C-O	O=[C]NCCl + [O]Cc1ccccc1	101.3
C-N	O=[C]OCc1ccccc1 + [NH]CCl	101.5
C-C	[CH2]OC(=O)NCCl + [c]1ccccc1	102.3
N-H	O=C([N]CCl)OCc1ccccc1 + [H]	110.2
C-H	O=C(NCCl)OCc1c[c]ccc1 + [H]	112.7
C-H	O=C(NCCl)OCc1[c]cccc1 + [H]	112.7
C-H	O=C(NCCl)OCc1cc[c]cc1 + [H]	112.8